Proton affinities, computed (gas phase, 298.15 K, from a machine-learned potential, ±2 kJ/mol):

**C#COCC1CCC1**

| ion formed | atom | proton affinity (kJ/mol) |
| --- | --- | --- |
| C#C[OH+]CC1CCC1 | O | 724 |

**C#CONC1CCCC1**

| ion formed | atom | proton affinity (kJ/mol) |
| --- | --- | --- |
| C#CO[NH2+]C1CCCC1 | N | 869 |